Bond lengths and angles, computed (gas phase, atoms numbered as in the SMILES, hydrogens last)

C[S@](=O)C=C=CC#N:

| bond | length (Å) |
| --- | --- |
| C1-S2 | 1.798 |
| S2=O3 | 1.475 |
| S2-C4 | 1.799 |
| C4=C5 | 1.299 |
| C5=C6 | 1.314 |
| C6-C7 | 1.430 |
| C7#N8 | 1.158 |

| angle | value (degrees) |
| --- | --- |
| C1-S2-O3 | 106.5 |
| C1-S2-C4 | 94.8 |
| O3-S2-C4 | 106.4 |
| S2-C4-C5 | 120.0 |
| C4-C5-C6 | 177.0 |
| C5-C6-C7 | 121.3 |
| C6-C7-N8 | 179.1 |

C[S@](=O)C=C=CCCO:

| bond | length (Å) |
| --- | --- |
| C1-S2 | 1.797 |
| S2=O3 | 1.487 |
| S2-C4 | 1.798 |
| C4=C5 | 1.303 |
| C5=C6 | 1.307 |
| C6-C7 | 1.504 |
| C7-C8 | 1.532 |
| C8-O9 | 1.407 |

| angle | value (degrees) |
| --- | --- |
| C1-S2-O3 | 106.0 |
| C1-S2-C4 | 95.8 |
| O3-S2-C4 | 107.2 |
| S2-C4-C5 | 117.2 |
| C4-C5-C6 | 171.2 |
| C5-C6-C7 | 122.8 |
| C6-C7-C8 | 110.5 |
| C7-C8-O9 | 112.1 |

C[S@](=O)C=C=CCF:

| bond | length (Å) |
| --- | --- |
| C1-S2 | 1.798 |
| S2=O3 | 1.478 |
| S2-C4 | 1.790 |
| C4=C5 | 1.305 |
| C5=C6 | 1.307 |
| C6-C7 | 1.496 |
| C7-F8 | 1.387 |

| angle | value (degrees) |
| --- | --- |
| C1-S2-O3 | 106.0 |
| C1-S2-C4 | 95.3 |
| O3-S2-C4 | 106.7 |
| S2-C4-C5 | 120.1 |
| C4-C5-C6 | 178.2 |
| C5-C6-C7 | 122.4 |
| C6-C7-F8 | 109.3 |

C[S@](=O)C=C=CCc1ccccc1:

| bond | length (Å) |
| --- | --- |
| C1-S2 | 1.799 |
| S2=O3 | 1.480 |
| S2-C4 | 1.787 |
| C4=C5 | 1.304 |
| C5=C6 | 1.308 |
| C6-C7 | 1.513 |
| C7-C8 | 1.503 |
| C8:C9 | 1.394 |
| C9:C10 | 1.392 |
| C10:C11 | 1.390 |
| C11:C12 | 1.391 |
| C12:C13 | 1.390 |
| C13:C8 | 1.395 |

| angle | value (degrees) |
| --- | --- |
| C1-S2-O3 | 106.3 |
| C1-S2-C4 | 94.8 |
| O3-S2-C4 | 107.4 |
| S2-C4-C5 | 119.8 |
| C4-C5-C6 | 176.2 |
| C5-C6-C7 | 123.7 |
| C6-C7-C8 | 113.2 |
| C7-C8-C9 | 120.6 |
| C7-C8-C13 | 120.6 |
| C9-C8-C13 | 118.8 |
| C8-C9-C10 | 120.7 |
| C9-C10-C11 | 120.1 |
| C10-C11-C12 | 119.6 |
| C11-C12-C13 | 120.1 |